## Geometry and vibrations (computed, isolated molecules, Å, at the energy minimum)

### CN([C@@H]1CCCN1)[C@@H]1CCCC[C@@H]1NO, C11H23N3O

38
CN([C@@H]1CCCN1)[C@@H]1CCCC[C@@H]1NO
C 0.3505 -2.4359 0.5103
N 0.4758 -1.0124 0.7841
C -0.0953 -0.6748 2.0871
H 0.6570 0.1093 -3.5917
H -0.1403 1.6565 -3.8400
C 0.0995 -0.0986 -0.3103
H -0.4616 0.7285 0.1339
C 1.3566 0.5510 -0.9090
H -1.7002 -1.1076 -0.9432
H -0.6844 -2.7831 0.3965
H -1.7206 1.1470 -1.9906
C 0.1142 0.9106 -3.0860
N 0.3434 0.6307 2.5721
H -2.0488 -0.4465 1.1725
H -1.8387 0.3497 4.1019
C 1.0048 1.5335 -2.0186
C -0.7932 -0.7047 -1.3972
C -1.9216 0.6107 3.0470
H 2.4131 -1.1025 -0.5931
H 0.8904 -2.6977 -0.3971
H -1.0208 2.0620 1.7248
H 0.4827 2.3808 -1.5638
H 0.7996 -2.9843 1.3379
H 1.1421 0.9768 2.0634
H 0.2773 -1.4522 2.7595
O 3.5172 0.0738 -1.6643
H -1.7892 -0.1112 -3.2137
C -1.6381 -0.6087 2.1704
H -2.9049 1.0436 2.8737
H 1.9264 1.9242 -2.4487
H -0.5953 2.3108 3.4231
H 1.8717 1.0927 -0.1052
C -1.1475 0.3370 -2.4540
H -2.0671 -1.5299 2.5593
C -0.7845 1.5493 2.6679
H 3.6816 -0.1793 -2.5745
H -0.2786 -1.5342 -1.8833
N 2.2267 -0.5151 -1.4009

Frequencies (harmonic, cm-1): 44, 64, 75, 97, 123, 164, 183, 202, 217, 251, 277, 296, 308, 323, 334, 352, 409, 432, 471, 490, 520, 551, 594, 615, 663, 750, 795, 823, 850, 875, 875, 898, 916, 924, 934, 941, 944, 993, 1004, 1022, 1050, 1058, 1073, 1077, 1103, 1116, 1128, 1147, 1153, 1159, 1193, 1196, 1215, 1219, 1242, 1257, 1276, 1278, 1295, 1312, 1320, 1334, 1348, 1348, 1349, 1370, 1380, 1381, 1388, 1393, 1408, 1420, 1426, 1448, 1471, 1485, 1489, 1491, 1494, 1499, 1503, 1505, 1507, 1532, 1539, 2953, 2974, 2979, 3011, 3016, 3025, 3038, 3041, 3045, 3057, 3060, 3074, 3076, 3084, 3085, 3094, 3097, 3110, 3121, 3124, 3472, 3584, 3839
Zero-point energy: 914.7 kJ/mol
Entropy at 298.15 K (vibrations below 60 cm^-1 counted as 60): 507.5 J/(mol K)
Rotational constants (GHz): 0.896, 0.401, 0.374

### CN([C@@H]1CCCN1)[C@@H]1COC[C@@H]2CNCC[C@@H]21, C13H25N3O

42
CN([C@@H]1CCCN1)[C@@H]1COC[C@@H]2CNCC[C@@H]21
H 0.2846 -1.4638 -0.1003
H -2.9973 1.6421 0.9033
C -2.8161 0.7011 1.4167
H -0.6241 -2.5352 -2.2177
H 3.0295 -2.5362 -2.4288
C -0.1966 -0.4490 -1.9105
C 2.8991 0.0648 -1.6933
C -2.0677 -0.3415 3.4089
H -3.5092 -0.0326 1.0050
H 1.8666 2.5013 0.1789
H -1.3685 2.7038 1.6724
H 0.2668 2.2767 2.1807
O 2.9646 1.1470 -0.7863
C 2.0332 -2.2868 -2.0585
H 2.4622 0.4046 -2.6413
C 0.7033 -0.6387 -0.6880
N 1.1443 -2.1176 -3.2012
H -0.8040 -1.5598 -3.6672
C -2.9879 0.7725 2.9346
C 2.1110 -1.0913 -1.1048
H -2.5626 -1.3126 3.2749
N -0.9057 -0.1697 2.5400
H 1.5260 -1.4284 -3.8370
C 0.8010 0.6100 0.2056
H 0.1413 0.4015 -2.5069
H 1.3298 0.3230 1.1305
C 1.6822 1.6582 -0.4791
H -1.7814 -0.2470 4.4557
H -2.6302 1.7261 3.3227
H 1.6756 -3.1556 -1.4985
N -0.5163 1.1751 0.5261
H -1.2122 -0.2107 -1.5929
C -0.3895 2.3995 1.3117
H -4.0191 0.6353 3.2526
H 3.9291 -0.2349 -1.8848
H 1.1873 2.0284 -1.3858
H 2.6500 -1.4082 -0.2060
C -1.3745 0.2006 1.1933
C -0.1885 -1.7024 -2.7791
H -1.4105 -0.6704 0.5399
H -0.0138 3.2067 0.6883
H -0.3119 -0.9860 2.5261

Frequencies (harmonic, cm-1): 40, 48, 84, 110, 132, 166, 173, 200, 243, 254, 288, 300, 319, 327, 349, 366, 382, 410, 465, 497, 511, 549, 575, 607, 629, 657, 666, 776, 793, 823, 852, 862, 872, 893, 916, 928, 940, 942, 963, 978, 984, 996, 1019, 1039, 1045, 1050, 1069, 1093, 1096, 1123, 1134, 1144, 1152, 1155, 1177, 1180, 1189, 1217, 1224, 1234, 1236, 1262, 1265, 1281, 1290, 1303, 1308, 1321, 1329, 1334, 1349, 1354, 1356, 1365, 1376, 1389, 1391, 1398, 1416, 1420, 1422, 1436, 1448, 1460, 1482, 1489, 1490, 1496, 1498, 1504, 1505, 1514, 1519, 1524, 1533, 2926, 2967, 2982, 2993, 2995, 2996, 3014, 3015, 3027, 3044, 3056, 3063, 3072, 3074, 3085, 3085, 3089, 3092, 3104, 3118, 3127, 3134, 3145, 3516, 3553
Zero-point energy: 1014.1 kJ/mol
Entropy at 298.15 K (vibrations below 60 cm^-1 counted as 60): 514.0 J/(mol K)
Rotational constants (GHz): 0.838, 0.294, 0.254

### CN([C@@H]1CCCN1)[C@H]1COC[C@@H]2CNCC[C@@H]21, C13H25N3O

42
CN([C@@H]1CCCN1)[C@H]1COC[C@@H]2CNCC[C@@H]21
N 0.5581 0.8309 1.2662
H -0.7536 4.8970 0.2292
H -2.2268 -1.7872 -1.9495
O 2.6301 -1.2544 -0.9455
C 0.5346 -2.3404 -0.2251
H 0.5849 -2.4832 0.8575
H 0.2581 2.9446 2.4960
C -0.3872 2.7639 -0.0453
H 2.5350 -3.1663 -0.1734
H -0.9678 -0.8474 0.0406
H -1.3387 -3.3911 -0.2134
H -0.6026 -0.7271 2.1631
H -0.6807 2.3644 -1.0144
H -1.3556 4.5608 2.5186
H 0.0378 -3.4132 -2.7797
H 0.5994 -0.7986 -2.5604
N -0.7652 -3.2294 -2.1922
H 2.5099 -0.9325 1.0902
C -0.4101 -3.4074 -0.7909
C 0.9461 0.1600 0.0214
H 0.0231 -4.4019 -0.6681
H 3.0888 0.4123 0.1065
H -2.1960 3.9850 -0.1761
C -0.3303 -0.7759 -1.9861
H -1.4590 -1.7978 -3.5295
C 2.3635 -0.3966 0.1471
H 0.0630 0.4848 3.2579
H 0.6637 3.0553 -0.0995
C 0.2713 -0.0911 2.3624
H 1.9135 -2.9171 -1.8076
C 1.9467 -2.4903 -0.8049
C -1.2658 3.9501 0.3892
H -0.7930 0.1991 -2.1614
N -0.6736 2.5852 2.3064
H -1.5063 1.2301 0.9855
C -1.2642 -1.8850 -2.4608
C -0.0174 -0.9365 -0.4985
C -0.5436 1.7607 1.1033
H 1.1284 -0.7317 2.5527
H -2.5771 3.3927 2.0402
H 0.9978 0.9336 -0.7435
C -1.5392 3.6915 1.8919

Frequencies (harmonic, cm-1): 39, 49, 60, 96, 121, 160, 165, 176, 210, 224, 239, 284, 300, 317, 346, 360, 367, 422, 466, 485, 522, 548, 577, 626, 648, 677, 678, 772, 788, 812, 866, 871, 875, 886, 914, 922, 941, 955, 962, 978, 993, 1019, 1026, 1036, 1044, 1057, 1073, 1076, 1104, 1128, 1131, 1140, 1150, 1159, 1175, 1180, 1202, 1223, 1227, 1239, 1245, 1269, 1278, 1291, 1293, 1300, 1311, 1316, 1322, 1339, 1344, 1353, 1356, 1365, 1372, 1375, 1386, 1392, 1399, 1406, 1423, 1430, 1450, 1463, 1483, 1488, 1492, 1496, 1498, 1500, 1506, 1510, 1514, 1523, 1526, 2896, 2964, 2992, 3005, 3017, 3018, 3020, 3023, 3040, 3044, 3052, 3067, 3070, 3072, 3079, 3083, 3089, 3099, 3107, 3112, 3120, 3124, 3159, 3468, 3523
Zero-point energy: 1012.9 kJ/mol
Entropy at 298.15 K (vibrations below 60 cm^-1 counted as 60): 524.5 J/(mol K)
Rotational constants (GHz): 0.856, 0.282, 0.254

### CN([C@@H]1CCCN1)[C@@H]1SCCc2ncncc21, C12H18N4S

35
CN([C@@H]1CCCN1)[C@@H]1SCCc2ncncc21
H -1.9743 -1.8801 1.9757
C 0.6954 -0.1790 0.8569
H -2.5153 -0.7897 0.0816
C 2.6100 -1.4804 1.6487
H 0.8391 -0.4538 -2.0304
C -0.0599 -0.7033 -2.5942
H -0.3383 -1.7489 2.6331
N -2.1932 3.1814 -0.0895
C -1.8737 3.5160 -1.3426
H 3.2469 0.5773 1.7918
C -0.7583 0.5444 -3.0945
H -1.5957 0.2604 -3.7353
C -0.9188 -1.8010 1.7161
H 2.3229 -0.8731 -0.3978
H -1.9888 4.5586 -1.6074
H 0.7109 0.6434 0.1345
C -2.0428 1.8936 0.2032
H -2.2824 1.5875 1.2142
C -1.5917 0.9393 -0.7108
H -0.0851 1.1577 -3.6944
N 1.1638 0.2360 2.1741
C 2.5712 -0.1130 2.3143
H 3.6168 -1.8010 1.3903
C 1.7204 -1.2620 0.4240
N -0.7030 -0.5776 0.9673
H 2.8538 -0.1379 3.3655
H -0.6357 -2.7005 1.1559
C -1.2801 1.4099 -1.9850
H 1.2300 -2.1653 0.0699
N -1.4259 2.7098 -2.2941
H 2.1722 -2.2211 2.3175
C -1.5092 -0.4915 -0.2216
H 0.9536 1.2037 2.3668
H 0.2359 -1.3426 -3.4241
S -1.1708 -1.6974 -1.5795

Frequencies (harmonic, cm-1): 46, 58, 61, 83, 104, 144, 174, 214, 242, 259, 287, 288, 307, 315, 346, 362, 416, 475, 509, 516, 554, 583, 596, 636, 689, 697, 734, 772, 777, 792, 848, 858, 886, 920, 926, 941, 952, 964, 986, 993, 1015, 1041, 1048, 1080, 1097, 1129, 1145, 1154, 1172, 1177, 1192, 1209, 1217, 1230, 1231, 1239, 1262, 1268, 1279, 1291, 1318, 1321, 1327, 1348, 1383, 1386, 1390, 1428, 1431, 1444, 1453, 1466, 1476, 1485, 1489, 1503, 1507, 1524, 1534, 1603, 1618, 2966, 2985, 3007, 3043, 3044, 3056, 3062, 3064, 3079, 3091, 3095, 3118, 3119, 3129, 3142, 3174, 3189, 3571
Zero-point energy: 784.5 kJ/mol
Entropy at 298.15 K (vibrations below 60 cm^-1 counted as 60): 516.3 J/(mol K)
Rotational constants (GHz): 0.645, 0.343, 0.287

### CN([C@@H]1CCCN1)[C@H]1SCCc2ncncc21, C12H18N4S

35
CN([C@@H]1CCCN1)[C@H]1SCCc2ncncc21
C -1.0272 -1.2578 1.0648
H 1.7630 0.0730 1.3453
S 1.5407 -2.0773 0.2688
H 0.1336 3.8538 -1.5843
N -0.3881 -0.6544 -1.2040
C -2.7122 -0.6773 3.0508
C -0.2001 -1.6226 -0.1507
H -2.7969 -1.1407 -0.1427
H 1.0178 -0.5731 3.6288
C -0.5785 -1.1144 2.3760
C 1.8278 -0.9685 1.6649
H -0.1982 -0.4217 -3.2703
C 0.4077 2.8706 -1.9594
H 0.5581 2.9507 -3.0338
C 0.8568 -1.2529 2.7917
N -1.4346 -0.8216 3.3701
H 0.0283 0.8232 0.1540
C -0.0251 -1.1799 -2.5115
H 1.7415 2.6981 -0.2597
H -0.6555 -2.0419 -2.7294
C -0.6478 1.7941 -1.6415
H 2.1733 0.3690 -0.8450
C 1.6838 2.3415 -1.2987
H -0.5889 -2.5670 -0.5370
C -2.3952 -1.0637 0.8601
H -1.1069 1.4042 -2.5471
N -3.2533 -0.7790 1.8337
H 2.8530 -1.1553 1.9797
N 1.4990 0.8993 -1.3814
H 2.5920 2.6484 -1.8138
C 0.1275 0.6739 -0.9305
H 1.0169 -2.2679 3.1615
H -1.4484 2.1607 -1.0024
H -3.3898 -0.4468 3.8622
H 1.0260 -1.4767 -2.5692

Frequencies (harmonic, cm-1): 39, 48, 70, 86, 106, 143, 172, 212, 225, 237, 261, 288, 296, 329, 340, 366, 418, 484, 512, 533, 579, 589, 597, 634, 690, 698, 753, 773, 780, 792, 855, 860, 889, 920, 930, 936, 953, 977, 989, 1010, 1015, 1043, 1059, 1076, 1105, 1129, 1146, 1151, 1175, 1178, 1192, 1209, 1228, 1234, 1238, 1244, 1256, 1262, 1280, 1306, 1316, 1318, 1324, 1334, 1384, 1388, 1391, 1415, 1429, 1448, 1463, 1467, 1477, 1485, 1489, 1493, 1510, 1519, 1531, 1604, 1618, 2947, 2962, 3014, 3043, 3047, 3051, 3072, 3081, 3086, 3096, 3097, 3112, 3115, 3133, 3141, 3177, 3189, 3534
Zero-point energy: 784.7 kJ/mol
Entropy at 298.15 K (vibrations below 60 cm^-1 counted as 60): 516.0 J/(mol K)
Rotational constants (GHz): 0.626, 0.346, 0.299

### CN([C@@H]1CCCNC1)[C@@H]1CCC[C@H](S(C)(=O)=O)C1, C13H26N2O2S

44
CN([C@@H]1CCCNC1)[C@@H]1CCC[C@H](S(C)(=O)=O)C1
H 1.3356 -3.5042 -0.8470
C -3.4213 2.3123 -0.5634
H 2.3855 -1.1726 3.1873
H -1.4901 3.2385 -0.1823
C 2.7025 0.4810 1.8108
H 0.2015 -1.8256 1.7451
C -1.8523 0.0005 -1.3045
H -0.1465 0.6697 0.9383
H 2.1049 1.1934 -1.9036
H -3.9715 2.8777 0.1914
H -3.3867 0.4180 -2.5706
H 3.4763 -0.0233 1.2311
H 0.8879 0.0895 -2.5499
O 2.0468 -3.6626 2.5854
H -3.5436 2.8417 -1.5131
H 1.8465 -4.9287 0.0961
C 1.8242 -0.5753 2.4690
N -3.2736 0.0582 -1.6302
C 1.0801 -0.8151 0.0356
H -1.3523 -0.6205 -2.0493
H 0.2799 -4.1558 0.4547
N 0.2557 1.3806 -0.9494
H -1.8369 1.8218 0.7981
H 1.0216 -0.0918 3.0291
C 1.8670 1.3978 0.9093
C 1.1848 -1.4929 1.4054
H -1.7647 -0.5087 -0.3393
H 1.4601 2.2350 1.4785
H -5.0467 0.9501 -1.0137
C 1.0447 1.0939 -2.1327
O 3.4460 -2.6787 0.7871
S 2.1486 -2.9959 1.3179
H -3.9841 0.4147 0.2779
C 0.6958 0.6588 0.2430
C -4.0048 0.9098 -0.6975
H 0.8033 1.8215 -2.9064
H 3.2144 1.0676 2.5729
C -1.1833 1.3813 -1.2108
C -1.9390 2.2454 -0.2058
H 2.4967 1.8305 0.1312
H -1.3001 1.8564 -2.1920
C 1.3014 -3.9881 0.1243
H 0.3431 -1.3262 -0.5818
H 2.0427 -0.8796 -0.4761

Frequencies (harmonic, cm-1): 33, 39, 58, 64, 105, 113, 135, 187, 192, 206, 236, 243, 246, 255, 268, 295, 312, 318, 331, 370, 381, 422, 436, 476, 496, 507, 512, 541, 549, 594, 623, 697, 770, 776, 789, 820, 866, 869, 877, 888, 906, 935, 942, 960, 968, 973, 974, 990, 1025, 1047, 1050, 1085, 1110, 1116, 1123, 1126, 1137, 1148, 1151, 1168, 1174, 1180, 1197, 1227, 1240, 1242, 1271, 1289, 1301, 1311, 1322, 1327, 1339, 1347, 1349, 1353, 1360, 1365, 1373, 1375, 1381, 1382, 1390, 1392, 1414, 1433, 1461, 1461, 1465, 1480, 1489, 1490, 1492, 1498, 1499, 1502, 1506, 1507, 1518, 1527, 2961, 2998, 3013, 3018, 3021, 3024, 3040, 3045, 3047, 3055, 3058, 3060, 3062, 3070, 3072, 3077, 3087, 3088, 3092, 3098, 3106, 3113, 3117, 3166, 3177, 3506
Zero-point energy: 1036.2 kJ/mol
Entropy at 298.15 K (vibrations below 60 cm^-1 counted as 60): 573.6 J/(mol K)
Rotational constants (GHz): 0.659, 0.204, 0.184